Electron affinities of radicals, computed (gas phase, 298.15 K, ±0.02 eV):

| radical | anion | electron affinity (eV) |
| --- | --- | --- |
| C=CC(=O)O[CH]C(=O)OC | C=CC(=O)O[CH-]C(=O)OC | 1.869 |
| C=CC(=O)O[CH]C(=O)O | C=CC(=O)O[CH-]C(=O)O | 1.993 |
| C=CC(=O)OCC([O])=O | C=CC(=O)OCC(=O)[O-] | 3.811 |